**Reaction enthalpies from bond strengths, computed (isolated molecules, 298.15 K, bond dissociation enthalpies in kJ/mol, ±1.9 kJ/mol)**

NCCNCBr + BrBr → BrCCNCBr + NBr; broken C-N in NCCNCBr 366.7, Br-Br in BrBr 192.5; formed C-Br in BrCCNCBr 298.8, N-Br in NBr 217.8; ΔH 559.2 - 516.6 = 42.6 kJ/mol